Calculated positions (Å) and forces (eV/Å, ±0.009), a distorted molecule. Atoms in the order of the SMILES, hydrogens last

C=C[C@@H](S/C=C/C#CC)C(C)(C)C

Energy above the relaxed shape: 6.78 eV

atom x y z Fx Fy Fz
C1 2.55 -0.24 -0.03 -1.56 3.85 -3.71
C2 1.53 -0.41 0.72 0.31 -4.82 5.98
C3 0.35 0.33 0.96 -3.15 4.18 -3.63
S4 -1.28 -0.52 0.60 2.06 -1.04 -2.94
C5 -0.77 -0.99 -1.16 -0.69 0.25 -1.45
C6 -1.76 -1.17 -2.16 1.40 1.15 4.64
C7 -1.50 -1.59 -3.42 1.36 -0.91 -4.24
C8 -1.24 -1.87 -4.59 -0.55 0.54 2.00
C9 -0.97 -2.25 -5.95 2.06 5.01 -0.78
C10 0.10 1.13 2.18 0.92 -1.43 5.04
C11 -0.25 0.02 3.41 10.91 7.77 3.55
C12 -1.14 2.08 2.08 1.09 -9.12 13.51
C13 1.47 1.88 2.65 -7.99 6.50 -1.24
H14 3.41 -0.75 -0.10 2.77 -2.12 0.30
H15 2.42 0.53 -0.83 0.38 -0.41 0.70
H16 1.63 -1.24 1.57 -0.04 1.36 -1.89
H17 0.36 1.19 0.16 -0.10 -1.29 0.70
H18 0.38 -1.01 -1.50 -2.71 -0.20 1.31
H19 -2.78 -0.94 -1.94 -0.29 -0.10 0.41
H20 -0.04 -1.68 -6.40 -1.35 -1.29 1.24
H21 -0.86 -3.22 -6.05 0.76 -4.34 -0.47
H22 -1.70 -1.93 -6.64 -1.34 0.29 -0.47
H23 -0.37 0.58 4.45 0.08 -1.15 -2.30
H24 -0.96 -0.45 3.15 -9.41 -6.02 -2.85
H25 0.64 -0.68 3.50 -1.07 0.86 0.02
H26 -1.25 2.60 3.12 0.73 -0.59 -1.53
H27 -1.98 1.54 2.13 -3.23 -1.71 -1.29
H28 -0.92 2.70 1.53 2.73 11.28 -11.03
H29 1.06 2.55 3.60 1.21 -1.67 -2.19
H30 1.56 2.75 1.82 0.88 -2.19 1.79
H31 2.21 1.33 2.98 3.81 -2.64 0.78